# Computed conformers of CS[C@H]1OCC[C@H]1CC[C@@H](CCO)c1ccccc1NO (gas phase, atoms numbered as in the SMILES, hydrogens last, from a machine-learned potential, ±0.4 kJ/mol)

conformer: shape | relative energy (kJ/mol)
1: C1-S2-C3-O4 59°; C6-C7-C8-C9 -180°; C7-C8-C9-C10 -179°; C8-C9-C10-C11 176°; C9-C10-C11-C12 -177° | 0.00
2: C1-S2-C3-O4 59°; C6-C7-C8-C9 179°; C7-C8-C9-C10 -179°; C8-C9-C10-C11 168°; C9-C10-C11-C12 -93°; hydrogen bond O13-H···O21 2.15 Å; hydrogen bond N20-H···O13 2.24 Å | 13.18
3: C1-S2-C3-O4 60°; C6-C7-C8-C9 172°; C7-C8-C9-C10 44°; C8-C9-C10-C11 63°; C9-C10-C11-C12 -172° | 13.75
4: C1-S2-C3-O4 58°; C6-C7-C8-C9 -61°; C7-C8-C9-C10 -51°; C8-C9-C10-C11 -177°; C9-C10-C11-C12 -63° | 16.46
5: C1-S2-C3-O4 58°; C6-C7-C8-C9 -65°; C7-C8-C9-C10 -176°; C8-C9-C10-C11 -56°; C9-C10-C11-C12 -60° | 23.31